Calculated deprotonation enthalpies (gas phase, 298.15 K, ±0.5 kcal/mol)

OCC(CO)CC1CCC1:

ion formed: atom | deprotonation enthalpy (kcal/mol)
[O-]CC(CO)CC1CCC1: O | 358.4

NCc1cnc(C=O)nc1:

[NH-]Cc1cnc(C=O)nc1: N | 373.7

NC(=O)c1ccc2ccc([N+](=O)[O-])cc2n1:

[NH-]C(=O)c1ccc2ccc([N+](=O)[O-])cc2n1: N | 352.0